**Proton affinities (computed, isolated molecules, 298.15 K, machine-learned potential, ±0.5 kcal/mol)**

CC(=O)NCC(C)N:

| ion formed | atom | proton affinity (kcal/mol) |
| --- | --- | --- |
| CC(=O)NCC(C)[NH3+] | N | 233.6 |

CS(=O)(=O)c1nccs1:

| ion formed | atom | proton affinity (kcal/mol) |
| --- | --- | --- |
| CS(=O)(=O)c1[nH+]ccs1 | N | 209.9 |
| CS(=O)(=[OH+])c1nccs1 | O | 194.5 |

NCC1CC(F)C(=O)O1:

| ion formed | atom | proton affinity (kcal/mol) |
| --- | --- | --- |
| [NH3+]CC1CC(F)C(=O)O1 | N | 213.6 |
| NCC1CC(F)C(=[OH+])O1 | O | 200.4 |